# Computed reaction enthalpies from bond strengths (isolated molecules, 298.15 K, bond dissociation enthalpies in kJ/mol, machine-learned potential, ±2 kJ/mol)

C#CCN=CCC(C)(C)C + hydrogen bromide, Br → bromomethane, CBr + C#CCN=CCC(C)C
Broken: C-C in C#CCN=CCC(C)(C)C 363.9, Br-H in hydrogen bromide, Br 364.7
Formed: C-Br in bromomethane, CBr 293.5, C-H in C#CCN=CCC(C)C 405.4
ΔH = 728.6 - 698.9 = 29.7 kJ/mol